# Isomers of C5H11NO4S2, computed (isolated molecules, 298.15 K, ±0.9 kJ/mol)

| isomer | enthalpy above the lowest of these (kJ/mol) |
| --- | --- |
| CS(=O)(=O)C/C=N/CS(C)(=O)=O | 0 |
| CS(=O)(=O)C/C=N\CS(C)(=O)=O | 13 |